Computed isomers (gas phase, 298.15 K, ±0.3 kcal/mol)

C8H13NO3:

| isomer | relative enthalpy (kcal/mol) |
| --- | --- |
| CC(=O)O[C@H]1CC[C@H](CN)C1=O | 0.0 |
| CC(=O)O[C@H]1CC[C@@H](CN)C1=O | 0.4 |

C5H12NOPSi:

| isomer | relative enthalpy (kcal/mol) |
| --- | --- |
| CP(C)[C@H]1C(=O)N[C@@H]1[SiH3] | 0.0 |
| CP(C)[C@](O)(C#N)C[SiH3] | 2.2 |
| CP(C)CC(=O)/N=C\[SiH3] | 5.1 |

C12H24OSi:

| isomer | relative enthalpy (kcal/mol) |
| --- | --- |
| C=C[C@H](CCO)C[C@H](C=C)[Si](C)(C)C | 0.0 |
| C=C[C@H](CCO)C[C@@H](C=C)[Si](C)(C)C | 1.2 |

C15H17N3O3S2:

| isomer | relative enthalpy (kcal/mol) |
| --- | --- |
| O=S(=O)(N[C@H]1CCc2ccccc2OC1)[C@H]1CCc2snnc21 | 0.0 |
| O=S(=O)(N[C@H]1CCc2ccccc2OC1)[C@@H]1CCc2snnc21 | 0.6 |

C9H18BrClN2:

| isomer | relative enthalpy (kcal/mol) |
| --- | --- |
| CN[C@]1(Br)CC[C@@H](Cl)CCCN1C | 0.0 |
| CN[C@]1(Br)CC[C@H](Cl)CCCN1C | 2.1 |

C12H19N5O3:

| isomer | relative enthalpy (kcal/mol) |
| --- | --- |
| CO[C@H]1[C@H]2CCC[C@H]2[C@@H](C(N)=O)[C@@H]1OCc1nnn[nH]1 | 0.0 |
| CO[C@H]1[C@H]2CCC[C@H]2[C@H](C(N)=O)[C@@H]1OCc1nnn[nH]1 | 0.6 |
| CO[C@H]1[C@H]2CCC[C@@H]2[C@@H](C(N)=O)[C@@H]1OCc1nnn[nH]1 | 6.6 |
| CO[C@H]1[C@@H]2CCC[C@H]2[C@@H](C(N)=O)[C@@H]1OCc1nnn[nH]1 | 9.8 |